## Conformers, calculated (gas phase, atoms numbered as in the SMILES, hydrogens last, from a machine-learned potential, ±0.4 kJ/mol)

### C1C[C@H]2CS[C@H]3CNCCS[C@H]3C[C@@H]2C1

conformer,shape,energy above the lowest (kJ/mol)
1,differs in other angles,0.0
2,differs in other angles,0.5
3,differs in other angles,2.5
4,differs in other angles,7.6
5,differs in other angles,8.1

### C1C[C@H]2CS[C@H]3CNCCS[C@@H]3C[C@H]2C1

conformer,shape,energy above the lowest (kJ/mol)
1,differs in other angles,0.0
2,differs in other angles,0.6
3,differs in other angles,0.7
4,differs in other angles,3.2
5,differs in other angles,5.4

### C1C[C@H]2CS[C@@H]3CNCCS[C@H]3C[C@H]2C1

conformer,shape,energy above the lowest (kJ/mol)
1,differs in other angles,0.0
2,differs in other angles,5.5
3,differs in other angles,12.0
4,differs in other angles,18.6
5,differs in other angles,25.9

### CC(=O)OC/C=C/c1cccc(C2CC2)c1

conformer,shape,energy above the lowest (kJ/mol)
1,C1-C2-O4-C5 176°; C2-O4-C5-C6 -83°; O4-C5-C6-C7 113°; C6-C7-C8-C9 -10°; C11-C12-C13-C14 36°,0.0
2,C1-C2-O4-C5 -179°; C2-O4-C5-C6 -177°; O4-C5-C6-C7 -123°; C6-C7-C8-C9 -168°; C11-C12-C13-C14 37°,0.7
3,C1-C2-O4-C5 -180°; C2-O4-C5-C6 -174°; O4-C5-C6-C7 -122°; C6-C7-C8-C9 -168°; C11-C12-C13-C14 66°,4.6
4,C1-C2-O4-C5 -178°; C2-O4-C5-C6 -177°; O4-C5-C6-C7 -125°; C6-C7-C8-C9 -15°; C11-C12-C13-C14 -57°,5.3
5,C1-C2-O4-C5 179°; C2-O4-C5-C6 -179°; O4-C5-C6-C7 0°; C6-C7-C8-C9 171°; C11-C12-C13-C14 127°,6.0